Computed geometry and vibrations (isolated molecules, Å, at the energy minimum)

**O=Cc1cnc(Cc2ccccc2)cn1, C12H10N2O**

Harmonic vibrations (cm^-1): 15, 33, 39, 94, 151, 178, 216, 281, 327, 367, 409, 417, 446, 485, 500, 595, 625, 630, 672, 710, 752, 772, 813, 837, 859, 885, 924, 931, 949, 972, 988, 1007, 1019, 1024, 1049, 1050, 1097, 1150, 1174, 1200, 1218, 1225, 1254, 1261, 1314, 1327, 1336, 1362, 1381, 1402, 1484, 1489, 1513, 1532, 1575, 1619, 1634, 1652, 1763, 2978, 3062, 3118, 3169, 3176, 3180, 3189, 3198, 3201, 3209
Zero-point energy: 511.2 kJ/mol
Entropy at 298.15 K (vibrations below 60 cm^-1 counted as 60): 462.3 J/(mol K)
Rotational constants (GHz): 1.465, 0.293, 0.282

25
C12H10N2O
O 3.643 -3.243 -2.252
C 3.023 -3.313 -1.217
C 1.775 -2.552 -0.957
C 1.220 -1.708 -1.914
N 0.103 -1.019 -1.681
C -0.455 -1.176 -0.477
C -1.677 -0.360 -0.164
C -1.289 1.002 0.364
C -1.379 1.290 1.724
C -0.983 2.531 2.213
C -0.492 3.496 1.344
C -0.399 3.216 -0.017
C -0.794 1.977 -0.503
C 0.107 -2.034 0.475
N 1.216 -2.725 0.245
H 3.343 -3.952 -0.379
H 1.690 -1.600 -2.881
H -2.287 -0.879 0.575
H -2.260 -0.256 -1.078
H -1.764 0.541 2.404
H -1.061 2.741 3.271
H -0.186 4.461 1.722
H -0.021 3.965 -0.698
H -0.712 1.754 -1.559
H -0.362 -2.159 1.443

**O=Cc1cnc(Cl)cn1, C5H3ClN2O**

Harmonic vibrations (cm^-1): 76, 147, 178, 307, 315, 396, 422, 501, 552, 634, 730, 770, 870, 926, 971, 1023, 1041, 1153, 1202, 1256, 1304, 1349, 1396, 1488, 1569, 1604, 1764, 2985, 3204, 3210
Zero-point energy: 199.4 kJ/mol
Entropy at 298.15 K (vibrations below 60 cm^-1 counted as 60): 362.0 J/(mol K)
Rotational constants (GHz): 5.376, 0.731, 0.643

12
C5H3ClN2O
O -1.493 2.255 1.518
C -1.362 1.055 1.475
C -0.467 0.369 0.507
C 0.278 1.080 -0.427
N 1.081 0.465 -1.299
C 1.116 -0.851 -1.212
Cl 2.132 -1.699 -2.312
C 0.375 -1.582 -0.278
N -0.420 -0.966 0.584
H -1.898 0.375 2.155
H 0.223 2.159 -0.468
H 0.436 -2.660 -0.243

**O=Cc1cnc(F)cn1, C5H3FN2O**

Harmonic vibrations (cm^-1): 90, 163, 196, 339, 395, 436, 481, 540, 605, 659, 776, 797, 898, 923, 969, 1023, 1043, 1213, 1258, 1292, 1321, 1374, 1405, 1512, 1595, 1624, 1765, 2984, 3207, 3213
Zero-point energy: 203.9 kJ/mol
Entropy at 298.15 K (vibrations below 60 cm^-1 counted as 60): 349.9 J/(mol K)
Rotational constants (GHz): 5.409, 1.038, 0.871

12
C5H3FN2O
O 0.920 2.553 -1.428
C 0.291 1.535 -1.594
C 0.101 0.515 -0.531
C 0.656 0.671 0.733
N 0.483 -0.246 1.691
C -0.238 -1.280 1.347
F -0.435 -2.208 2.272
C -0.807 -1.468 0.086
N -0.632 -0.558 -0.859
H -0.192 1.287 -2.552
H 1.244 1.546 0.970
H -1.392 -2.349 -0.135

**O=[N+]([O-])c1cnc(C(F)(F)F)cn1, C5H2F3N3O2**

Harmonic vibrations (cm^-1): 21, 36, 65, 147, 201, 260, 270, 363, 406, 417, 479, 500, 526, 589, 609, 636, 727, 734, 807, 818, 878, 954, 974, 1038, 1118, 1178, 1205, 1222, 1229, 1314, 1350, 1377, 1396, 1500, 1598, 1611, 1646, 3225, 3238
Zero-point energy: 219.3 kJ/mol
Entropy at 298.15 K (vibrations below 60 cm^-1 counted as 60): 427.3 J/(mol K)
Rotational constants (GHz): 2.414, 0.401, 0.366

15
C5H2F3N3O2
O -2.487 0.437 -2.753
N -1.278 0.450 -2.676
O -0.493 0.636 -3.597
C -0.662 0.221 -1.344
C 0.724 0.256 -1.224
N 1.283 0.059 -0.035
C 0.455 -0.165 0.982
C 1.120 -0.385 2.322
F 0.208 -0.582 3.277
F 1.853 0.668 2.669
F 1.916 -1.449 2.291
C -0.927 -0.199 0.839
N -1.491 0.001 -0.353
H 1.362 0.439 -2.073
H -1.583 -0.385 1.675

**O=[N+]([O-])c1cnc(F)cn1, C4H2FN3O2**

Harmonic vibrations (cm^-1): 31, 104, 224, 316, 367, 430, 439, 529, 535, 640, 660, 720, 802, 839, 900, 932, 966, 1038, 1180, 1232, 1300, 1318, 1382, 1391, 1496, 1602, 1607, 1647, 3213, 3242
Zero-point energy: 185.9 kJ/mol
Entropy at 298.15 K (vibrations below 60 cm^-1 counted as 60): 364.7 J/(mol K)
Rotational constants (GHz): 4.171, 0.849, 0.706

12
C4H2FN3O2
O 0.539 1.777 2.336
N 0.255 1.861 1.161
O 0.090 2.898 0.530
C 0.085 0.608 0.394
C -0.256 0.675 -0.945
N -0.408 -0.452 -1.649
C -0.216 -1.564 -0.991
F -0.359 -2.693 -1.664
C 0.125 -1.632 0.362
N 0.277 -0.517 1.057
H -0.404 1.618 -1.448
H 0.271 -2.580 0.858